Vibrations of O=C(C[C@@]1(CCO)C[C@H]1C(=O)NB(O)O)[C@@H]1CCNO1, C11H19BN2O6 (calculated, isolated molecules, harmonic)

Harmonic vibrations (cm^-1): 15, 24, 30, 44, 58, 68, 82, 87, 94, 132, 148, 170, 184, 208, 247, 260, 272, 285, 312, 334, 363, 380, 402, 425, 446, 491, 504, 519, 546, 614, 631, 652, 677, 712, 744, 763, 788, 812, 816, 846, 855, 863, 877, 898, 905, 942, 950, 968, 978, 987, 1002, 1017, 1029, 1061, 1070, 1078, 1082, 1105, 1111, 1118, 1124, 1142, 1147, 1201, 1204, 1224, 1229, 1248, 1256, 1282, 1300, 1312, 1315, 1337, 1352, 1359, 1363, 1391, 1411, 1426, 1433, 1449, 1461, 1466, 1498, 1502, 1504, 1523, 1537, 1553, 1713, 1766, 2997, 3041, 3043, 3048, 3063, 3085, 3098, 3098, 3114, 3122, 3140, 3152, 3173, 3237, 3499, 3609, 3637, 3860, 3884
Zero-point energy: 8.741 eV
Entropy at 298.15 K (vibrations below 60 cm^-1 counted as 60): 625.4 J/(mol K)
Rotational constants (GHz): 0.413, 0.224, 0.169